Conformers of C=CCNCC(=O)O, calculated (isolated molecules, atoms numbered as in the SMILES, hydrogens last, from a machine-learned potential, ±0.1 kcal/mol)

{"conformer": "1", "shape": "C1-C2-C3-N4 114°; C2-C3-N4-C5 -65°; C3-N4-C5-C6 -88°; N4-C5-C6-O7 164°; C5-C6-O8-H17 2°; hydrogen bond O8-H···N4 1.93 Å", "energy_above_the_lowest_kcal_per_mol": 0.00}
{"conformer": "2", "shape": "C1-C2-C3-N4 -10°; C2-C3-N4-C5 -81°; C3-N4-C5-C6 -73°; N4-C5-C6-O7 -11°; C5-C6-O8-H17 177°", "energy_above_the_lowest_kcal_per_mol": 0.06}
{"conformer": "3", "shape": "C1-C2-C3-N4 -7°; C2-C3-N4-C5 180°; C3-N4-C5-C6 69°; N4-C5-C6-O7 14°; C5-C6-O8-H17 -177°", "energy_above_the_lowest_kcal_per_mol": 0.10}
{"conformer": "4", "shape": "C1-C2-C3-N4 117°; C2-C3-N4-C5 -68°; C3-N4-C5-C6 99°; N4-C5-C6-O7 -166°; C5-C6-O8-H17 -5°; hydrogen bond O8-H···N4 1.95 Å", "energy_above_the_lowest_kcal_per_mol": 0.12}
{"conformer": "5", "shape": "C1-C2-C3-N4 -5°; C2-C3-N4-C5 -72°; C3-N4-C5-C6 -90°; N4-C5-C6-O7 164°; C5-C6-O8-H17 3°; hydrogen bond O8-H···N4 1.93 Å", "energy_above_the_lowest_kcal_per_mol": 0.40}

17
C=CCNCC(=O)O conformer 1, 0.00 kcal/mol
C -1.5880 1.9099 -0.3002
C -1.2291 0.8726 -1.0542
C 0.1712 0.3442 -1.1382
N 0.3366 -1.0055 -0.5785
C 0.0986 -1.0707 0.8574
C 1.3807 -0.7840 1.6317
O 1.3933 -0.5094 2.7986
O 2.4930 -0.8950 0.8962
H -2.6112 2.2529 -0.2613
H -0.8597 2.4488 0.2919
H -1.9799 0.3479 -1.6365
H 0.5020 0.3100 -2.1765
H 0.8491 1.0112 -0.6023
H -0.2561 -1.6599 -1.0684
H -0.6687 -0.3814 1.2142
H -0.2094 -2.0797 1.1292
H 2.1775 -1.1118 -0.0030

17
C=CCNCC(=O)O conformer 2, 0.06 kcal/mol
C 0.6517 0.9624 -2.2707
C 1.3948 0.9021 -1.1680
C 1.3047 -0.1699 -0.1201
N 0.1474 -1.0381 -0.2950
C -1.0696 -0.4599 0.2191
C -1.1551 -0.4418 1.7317
O -0.4103 -1.0214 2.4771
O -2.2063 0.2829 2.1610
H -0.0902 0.2053 -2.4811
H 0.7839 1.7616 -2.9848
H 2.1399 1.6677 -0.9827
H 1.3271 0.3000 0.8726
H 2.2015 -0.7897 -0.1769
H 0.3192 -1.9131 0.1803
H -1.1838 0.5589 -0.1495
H -1.9386 -1.0170 -0.1368
H -2.2164 0.2099 3.1237

17
C=CCNCC(=O)O conformer 3, 0.10 kcal/mol
C 0.4838 -2.8956 -0.0331
C -0.6270 -2.1617 -0.0151
C -0.6940 -0.6848 -0.2509
N 0.6235 -0.0756 -0.3518
C 0.5623 1.3441 -0.5875
C 0.0529 2.1583 0.5859
O -0.0540 1.7568 1.7142
O -0.2402 3.4229 0.2251
H 0.4461 -3.9581 0.1562
H 1.4460 -2.4548 -0.2497
H -1.5781 -2.6382 0.1914
H -1.2196 -0.4994 -1.1926
H -1.3050 -0.2339 0.5427
H 1.1239 -0.2452 0.5129
H 1.5560 1.7301 -0.8238
H -0.0646 1.5534 -1.4540
H -0.5120 3.8818 1.0301

17
C=CCNCC(=O)O conformer 4, 0.12 kcal/mol
C -0.2824 2.0259 1.0548
C -0.9808 0.9817 0.6148
C -1.0080 0.5528 -0.8186
N -0.4426 -0.7929 -0.9798
C 0.9915 -0.8533 -0.7184
C 1.2937 -1.3570 0.6885
O 2.3717 -1.2529 1.2024
O 0.2594 -1.9695 1.2748
H 0.3085 2.6286 0.3771
H -0.2816 2.3053 2.0977
H -1.5555 0.3822 1.3114
H -2.0379 0.5147 -1.1752
H -0.4668 1.2898 -1.4235
H -0.6443 -1.1331 -1.9079
H 1.4603 -1.5621 -1.4007
H 1.4940 0.1078 -0.8414
H -0.4794 -1.8679 0.6441